**Bond dissociation enthalpy by substituent, calculated (gas phase, 298.15 K, ±0.6 kcal/mol)**

| substituent | molecule | product | bond dissociation enthalpy (kcal/mol) |
| --- | --- | --- | --- |
| chloro | FC(F)(F)c1cccc(NCCl)c1 | FC(F)(F)c1cccc([N]CCl)c1 + [H] | 93.3 |
| cyano | N#CCNc1cccc(C(F)(F)F)c1 | N#CC[N]c1cccc(C(F)(F)F)c1 + [H] | 90.1 |
| H | CNc1cccc(C(F)(F)F)c1 | C[N]c1cccc(C(F)(F)F)c1 + [H] | 89.8 |
| methylsulfonyl | CS(=O)(=O)CNc1cccc(C(F)(F)F)c1 | CS(=O)(=O)C[N]c1cccc(C(F)(F)F)c1 + [H] | 89.8 |
| dimethylamino | CN(C)CNc1cccc(C(F)(F)F)c1 | CN(C)C[N]c1cccc(C(F)(F)F)c1 + [H] | 90.2 |
| ethynyl | C#CCNc1cccc(C(F)(F)F)c1 | C#CC[N]c1cccc(C(F)(F)F)c1 + [H] | 90.4 |
| acetyl | CC(=O)CNc1cccc(C(F)(F)F)c1 | CC(=O)C[N]c1cccc(C(F)(F)F)c1 + [H] | 92.2 |
| mercapto | FC(F)(F)c1cccc(NCS)c1 | FC(F)(F)c1cccc([N]CS)c1 + [H] | 90.9 |
| nitro | O=[N+]([O-])CNc1cccc(C(F)(F)F)c1 | O=[N+]([O-])C[N]c1cccc(C(F)(F)F)c1 + [H] | 94.1 |
| isopropyl | CC(C)CNc1cccc(C(F)(F)F)c1 | CC(C)C[N]c1cccc(C(F)(F)F)c1 + [H] | 89.2 |
| methoxy | COCNc1cccc(C(F)(F)F)c1 | COC[N]c1cccc(C(F)(F)F)c1 + [H] | 91.6 |
| carbamoyl | NC(=O)CNc1cccc(C(F)(F)F)c1 | NC(=O)C[N]c1cccc(C(F)(F)F)c1 + [H] | 88.6 |
| methoxycarbonyl | COC(=O)CNc1cccc(C(F)(F)F)c1 | COC(=O)C[N]c1cccc(C(F)(F)F)c1 + [H] | 92.6 |
| hydroxy | OCNc1cccc(C(F)(F)F)c1 | OC[N]c1cccc(C(F)(F)F)c1 + [H] | 90.9 |
| acetamido | CC(=O)NCNc1cccc(C(F)(F)F)c1 | CC(=O)NC[N]c1cccc(C(F)(F)F)c1 + [H] | 91.8 |
| amino | NCNc1cccc(C(F)(F)F)c1 | NC[N]c1cccc(C(F)(F)F)c1 + [H] | 90.0 |
| methyl | CCNc1cccc(C(F)(F)F)c1 | CC[N]c1cccc(C(F)(F)F)c1 + [H] | 89.7 |
| cyclopropyl | FC(F)(F)c1cccc(NCC2CC2)c1 | FC(F)(F)c1cccc([N]CC2CC2)c1 + [H] | 90.1 |
| vinyl | C=CCNc1cccc(C(F)(F)F)c1 | C=CC[N]c1cccc(C(F)(F)F)c1 + [H] | 90.6 |
| phenyl | FC(F)(F)c1cccc(NCc2ccccc2)c1 | FC(F)(F)c1cccc([N]Cc2ccccc2)c1 + [H] | 90.7 |